Tautomers (computed, gas phase, 298.15 K, from a machine-learned potential, ±0.4 kcal/mol):

tautomer A: tautomer B | ΔH (A to B) (kcal/mol) | ΔG (A to B) (kcal/mol) | B at equilibrium (%)
- C1CNc2snnc2C1: C1CN=C2SNN=C2C1 | 12.6 | 12.4 | <1